Enthalpies of isomers of C7H17N3 (calculated, isolated molecules, 298.15 K, ±0.009 eV)

{"isomer": "NC[C@@H](N)[C@@H]1CCCNC1", "delta_h_relative_to_the_lowest_isomer_listed_ev": 0.034}
{"isomer": "NC[C@@H](N)[C@H]1CCCNC1", "delta_h_relative_to_the_lowest_isomer_listed_ev": 0.000}